One bond to hydrogen stretched or pressed: computed positions (nm) and forces (kJ/mol/nm, ±9); atoms in the order of the SMILES, hydrogens last

molecule	bond	relaxed length (nm)	length (nm)	force on H, away from its neighbour (kJ/mol/nm)	energy above the relaxed shape (kJ/mol)
C=C(CO/C=C\CO)c1ccc(OC)cc1	C10–H26	0.1081	0.1405	-4607	100.8
C=C[C@H](S)O/C=C/C(C)=O	C6–H16	0.1081	0.1297	-4112	54.2
C=C[C@H](Br)C[C@H](C=C)C(C)=O	C5–H16	0.1091	0.1200	-2505	15.1

C=C(CO/C=C\CO)c1ccc(OC)cc1:

C1: at (-0.1397, 0.2682, -0.2098); force (-11, -28, -14)
C2: at (-0.1121, 0.1427, -0.1727); force (-44, 22, -37)
C3: at (-0.1122, 0.0322, -0.2745); force (11, -12, 7)
O4: at (0.0158, -0.0309, -0.2778); force (-2, -9, -3)
C5: at (0.0203, -0.1572, -0.2265); force (-3, 15, -16)
C6: at (0.1235, -0.2016, -0.1550); force (-9, -36, 14)
C7: at (0.2375, -0.1164, -0.1097); force (4, 25, 3)
O8: at (0.2439, -0.1099, 0.0325); force (16, -15, 2)
C9: at (-0.0766, 0.1077, -0.0335); force (135, 335, -245)
C10: at (0.0093, 0.1898, 0.0409); force (1545, 3169, -1651)
C11: at (0.0440, 0.1584, 0.1710); force (185, 345, -86)
C12: at (-0.0067, 0.0429, 0.2312); force (-69, -87, -25)
O13: at (0.0334, 0.0200, 0.3586); force (21, 42, -24)
C14: at (-0.0087, -0.1013, 0.4183); force (8, -5, 15)
C15: at (-0.0914, -0.0406, 0.1589); force (-14, -21, -8)
C16: at (-0.1248, -0.0077, 0.0276); force (48, 5, 109)
H17: at (-0.1603, 0.2923, -0.3132); force (-2, -7, 6)
H18: at (-0.1433, 0.3488, -0.1379); force (5, -2, 2)
H19: at (-0.1891, -0.0423, -0.2522); force (-1, 3, -7)
H20: at (-0.1317, 0.0732, -0.3734); force (-4, 1, 8)
H21: at (-0.0644, -0.2204, -0.2517); force (-1, -1, 4)
H22: at (0.1216, -0.3049, -0.1228); force (3, 14, -10)
H23: at (0.2291, -0.0166, -0.1530); force (-3, -3, -1)
H24: at (0.3326, -0.1592, -0.1409); force (13, -7, -2)
H25: at (0.1641, -0.0655, 0.0627); force (-16, 12, 1)
H26: at (0.0640, 0.3042, -0.0197); force (-1791, -3754, 1980)
H27: at (0.1118, 0.2208, 0.2276); force (-21, -29, -2)
H28: at (0.0249, -0.1872, 0.3603); force (12, -9, -5)
H29: at (-0.1172, -0.1044, 0.4288); force (-19, -1, -2)
H30: at (0.0372, -0.1036, 0.5166); force (-4, 4, -6)
H31: at (-0.1312, -0.1310, 0.2024); force (5, 11, -2)
H32: at (-0.1906, -0.0742, -0.0268); force (6, 24, -8)

C=C[C@H](S)O/C=C/C(C)=O:

C1: at (-0.1364, 0.1740, 0.3027); force (4, -15, -21)
C2: at (-0.1341, 0.2035, 0.1729); force (-16, 31, 16)
C3: at (-0.0880, 0.1104, 0.0657); force (0, 50, -56)
S4: at (-0.2218, 0.0797, -0.0542); force (-15, -3, -6)
O5: at (-0.0392, -0.0079, 0.1255); force (148, -247, 22)
C6: at (0.0385, -0.0885, 0.0512); force (1046, -2783, 2113)
C7: at (0.0746, -0.0749, -0.0772); force (85, -195, 148)
C8: at (0.1626, -0.1778, -0.1367); force (-4, -21, -13)
C9: at (0.1932, -0.1606, -0.2832); force (5, 3, 2)
O10: at (0.2072, -0.2711, -0.0727); force (36, -25, -34)
H11: at (-0.1726, 0.2462, 0.3743); force (-3, 11, 5)
H12: at (-0.1025, 0.0784, 0.3392); force (2, -6, 5)
H13: at (-0.1686, 0.2996, 0.1368); force (12, -19, 4)
H14: at (-0.0084, 0.1568, 0.0069); force (-4, -1, 6)
H15: at (-0.3173, 0.0656, 0.0384); force (8, 0, 1)
H16: at (0.0802, -0.1904, 0.1197); force (-1287, 3210, -2226)
H17: at (0.0402, 0.0056, -0.1404); force (-16, 5, 23)
H18: at (0.2593, -0.2397, -0.3169); force (-6, -2, 5)
H19: at (0.1004, -0.1626, -0.3406); force (7, 0, 5)
H20: at (0.2398, -0.0634, -0.3003); force (-1, 5, -1)

C=C[C@H](Br)C[C@H](C=C)C(C)=O:

C1: at (-0.2609, -0.0809, 0.2858); force (19, -13, -6)
C2: at (-0.1637, -0.1407, 0.2172); force (-25, -11, 13)
C3: at (-0.1227, -0.0977, 0.0810); force (40, 86, 63)
Br4: at (-0.1592, -0.2474, -0.0431); force (10, -3, -4)
C5: at (0.0242, -0.0595, 0.0738); force (274, 1682, 1396)
C6: at (0.0737, -0.0168, -0.0641); force (38, 59, 84)
C7: at (0.2222, 0.0098, -0.0595); force (-34, -5, -9)
C8: at (0.2788, 0.1302, -0.0536); force (3, 28, -5)
C9: at (-0.0003, 0.1052, -0.1164); force (-23, 36, 2)
C10: at (-0.0014, 0.1234, -0.2657); force (-30, -4, 8)
O11: at (-0.0557, 0.1830, -0.0415); force (7, 2, -25)
H12: at (-0.3170, 0.0013, 0.2434); force (-2, 4, -6)
H13: at (-0.2865, -0.1126, 0.3859); force (0, 0, 2)
H14: at (-0.1083, -0.2234, 0.2603); force (-2, 13, -2)
H15: at (-0.1860, -0.0172, 0.0451); force (-6, 6, -2)
H16: at (0.0397, 0.0320, 0.1499); force (-325, -1913, -1584)
H17: at (0.0848, -0.1431, 0.1095); force (19, 62, 61)
H18: at (0.0566, -0.0984, -0.1348); force (-9, -4, 16)
H19: at (0.2849, -0.0786, -0.0577); force (13, -13, 2)
H20: at (0.2200, 0.2211, -0.0535); force (5, -9, -2)
H21: at (0.3861, 0.1407, -0.0478); force (-1, -2, 5)
H22: at (-0.0352, 0.2234, -0.2910); force (5, -5, 2)
H23: at (-0.0702, 0.0501, -0.3084); force (7, 4, -2)
H24: at (0.0972, 0.1043, -0.3076); force (15, 1, -8)